Stick-man of single atoms of Cl, Na and O, Na4Cl12O3, calculated

Start (Å):
Cl (2.07, -0.12, -0.09); Cl (1.02, 1.84, -0.01); Cl (-1.02, 1.68, -0.04); Cl (-2.14, -0.00, 0.13); Cl (-1.03, -1.76, 0.11); Cl (1.09, -1.83, 0.11); O (-0.00, -4.20, 0.03); O (0.01, -6.10, 0.05); O (-0.08, -8.36, 0.05); Na (-4.87, -3.46, 0.04); Na (-2.94, -3.75, 0.02); Na (2.85, -3.38, -0.07); Na (4.93, -2.85, 0.02); Cl (-3.47, -13.81, 0.00); Cl (-2.48, -12.19, -0.05); Cl (-1.37, -10.73, -0.00); Cl (1.56, -10.66, -0.01); Cl (2.42, -12.30, 0.01); Cl (3.45, -13.93, -0.01)

Relaxed: Na2Cl4O3, 2 NaCl and 3 Cl2
Energy released: 30.5 eV, ±2%

Relaxed positions (Å):
Cl 11.36 0.50 -0.04
Cl -0.49 6.08 0.28
Cl 0.03 4.16 0.21
Cl -13.37 0.37 0.46
Cl -2.19 -4.02 0.67
Cl 1.60 -4.03 1.71
O -2.76 -6.80 -1.48
O -1.70 -7.05 -0.95
O 1.71 -6.88 -0.53
Na -12.42 1.74 2.13
Na -0.56 -2.81 2.13
Na -0.05 -5.34 0.25
Na 9.13 0.74 0.67
Cl -3.63 -16.07 -0.27
Cl -1.79 -16.16 -1.00
Cl 3.02 -7.22 0.49
Cl 1.47 -8.12 -1.68
Cl 4.37 -17.17 -1.46
Cl 6.24 -17.84 -1.30

Heated to 2200 K, 1.5 ps at each temperature: Na2Cl2, 2 NaCl, 3 Cl2 (chlorine), O2, ClO and Cl